Computed enthalpies of isomers of C10H11BrN2O3 (gas phase, 298.15 K, ±0.011 eV)

| isomer | enthalpy above the lowest of these (eV) |
| --- | --- |
| CO/C(CBr)=N/Cc1ccc([N+](=O)[O-])cc1 | 0.000 |
| CO/C(CBr)=N\Cc1ccc([N+](=O)[O-])cc1 | 0.129 |